Distorted molecules, calculated positions (Å), relaxed positions (Å), forces (eV/Å, ±0.009) and work on the way back, half of force times distance (eV). Atoms in the order of the SMILES, hydrogens last

# CC(=O)CC(=O)OC(=O)Cc1ccc(N)cc1

atom x y z x0 y0 z0 Fx Fy Fz work
C1 2.060 0.149 -2.922 2.065 0.136 -2.914 0.678 -5.294 1.848 0.043
C2 0.613 -0.268 -2.990 0.652 -0.366 -2.955 3.565 -4.227 0.255 0.281
O3 -0.357 0.347 -2.865 -0.306 0.366 -2.839 -3.524 3.932 0.314 -0.048
C4 0.465 -1.744 -3.092 0.496 -1.863 -3.151 2.360 -2.860 -3.492 0.310
C5 -0.789 -2.442 -2.835 -0.860 -2.429 -2.808 0.158 3.189 3.453 0.062
O6 -1.334 -3.220 -3.452 -1.449 -3.192 -3.510 -2.151 -3.225 -2.467 0.150
O7 -1.491 -1.966 -1.554 -1.476 -2.015 -1.646 1.486 -2.233 -3.558 0.230
C8 -0.678 -1.523 -0.675 -0.789 -1.395 -0.630 -2.878 4.999 5.940 0.613
O9 0.467 -1.512 -0.333 0.378 -1.561 -0.429 0.457 -1.283 -1.599 0.088
C10 -1.814 -0.472 0.261 -1.735 -0.530 0.157 0.740 -1.440 -2.836 0.218
C11 -1.136 0.275 1.320 -1.061 0.243 1.249 -2.963 -4.968 -1.432 0.019
C12 -1.031 -0.210 2.606 -1.104 -0.183 2.572 -5.516 -4.737 -5.483 0.231
C13 -0.431 0.338 3.512 -0.460 0.526 3.578 5.271 7.412 9.262 0.926
C14 0.188 1.655 3.285 0.249 1.689 3.277 2.749 1.049 4.645 0.083
N15 0.975 2.459 4.399 0.947 2.376 4.274 0.529 -5.807 -6.652 0.649
C16 0.272 2.127 2.086 0.300 2.119 1.949 -1.103 -2.043 -6.465 0.436
C17 -0.379 1.211 1.028 -0.347 1.404 0.953 5.873 12.090 -3.260 1.383
H18 2.417 -0.126 -1.798 2.481 -0.129 -1.941 -0.685 0.268 -2.748 0.174
H19 1.978 1.115 -2.935 2.081 1.215 -3.033 0.576 5.719 -0.535 0.342
H20 2.697 -0.342 -3.732 2.676 -0.344 -3.677 -0.839 0.837 1.332 0.045
H21 0.766 -2.151 -4.165 0.662 -2.090 -4.205 -0.946 1.372 1.368 0.064
H22 1.270 -2.327 -2.653 1.258 -2.384 -2.573 0.067 0.338 1.050 0.032
H23 -2.545 -1.155 0.639 -2.522 -1.179 0.545 -0.568 -0.468 0.205 -0.011
H24 -2.289 0.103 -0.606 -2.212 0.129 -0.570 0.778 -0.415 1.476 0.051
H25 -1.700 -0.999 2.708 -1.650 -1.082 2.828 -0.683 -1.791 1.022 0.119
H26 -0.495 0.215 4.607 -0.503 0.176 4.601 -0.071 -1.128 -0.729 0.024
H27 0.557 2.247 5.170 0.573 2.251 5.200 -2.836 -0.937 6.105 0.067
H28 1.073 3.367 4.210 1.102 3.349 4.073 0.028 4.032 -0.950 0.029
H29 0.794 2.908 1.546 0.850 3.017 1.700 0.098 0.426 1.211 0.119
H30 -0.274 1.890 -0.062 -0.299 1.751 -0.072 -0.648 -2.808 2.721 0.190

Sum of the work: 6.918 eV. Energy above the relaxed shape: 7.111 eV

# CC(=O)C/C=C\C(=O)OC[N+](=O)[O-]

atom x y z x0 y0 z0 Fx Fy Fz work
C1 -0.307 -3.895 1.015 -0.307 -3.895 1.015 -0.052 0.141 0.034 0.000
C2 -0.064 -3.117 -0.249 -0.064 -3.117 -0.249 0.344 -0.097 -0.933 0.000
O3 0.225 -3.657 -1.293 0.225 -3.657 -1.293 -0.047 0.093 0.163 0.000
C4 -0.205 -1.611 -0.130 -0.205 -1.611 -0.130 -1.320 0.095 3.676 0.000
C5 0.123 -0.697 -1.119 0.218 -0.886 -1.365 2.773 -11.428 -6.695 2.035
C6 0.242 0.442 -1.535 0.242 0.442 -1.535 -0.230 8.563 -0.119 0.000
C7 -0.169 1.382 -0.489 -0.169 1.382 -0.489 -0.006 1.568 -0.176 0.000
O8 -0.627 1.124 0.593 -0.627 1.124 0.593 0.015 -0.060 -0.012 0.000
O9 0.026 2.675 -0.908 0.026 2.675 -0.908 -0.054 0.203 0.171 0.000
C10 -0.272 3.638 0.039 -0.272 3.638 0.039 0.012 0.081 -0.040 0.000
N11 0.835 3.760 1.064 0.835 3.760 1.064 -0.038 -0.012 -0.031 0.000
O12 0.650 4.627 1.900 0.650 4.627 1.900 0.003 0.034 0.038 0.000
O13 1.792 3.019 0.984 1.792 3.019 0.984 0.034 -0.017 0.000 0.000
H14 -0.340 -4.958 0.796 -0.340 -4.958 0.796 0.009 0.053 -0.035 0.000
H15 -1.236 -3.577 1.489 -1.236 -3.577 1.489 0.009 0.000 0.004 0.000
H16 0.499 -3.692 1.720 0.499 -3.692 1.720 0.003 0.008 0.007 0.000
H17 0.349 -1.261 0.743 0.349 -1.261 0.743 -0.213 -0.361 0.622 0.000
H18 -1.247 -1.389 0.113 -1.247 -1.389 0.113 -0.187 -0.313 0.544 0.000
H19 0.537 -1.516 -2.185 0.537 -1.516 -2.185 -1.086 1.948 2.794 0.000
H20 0.585 0.874 -2.462 0.585 0.874 -2.462 0.032 -0.495 -0.042 0.000
H21 -1.165 3.416 0.614 -1.165 3.416 0.614 0.001 -0.006 0.006 0.000
H22 -0.326 4.601 -0.453 -0.326 4.601 -0.453 -0.002 0.002 0.025 0.000

Sum of the work: 2.035 eV. Energy above the relaxed shape: 2.469 eV

# CC1(C(N)=O)OCCO1

atom x y z x0 y0 z0 Fx Fy Fz work
C1 -0.532 0.823 1.847 -0.532 0.823 1.847 0.006 -0.023 0.022 0.000
C2 -0.204 0.127 0.554 -0.204 0.127 0.554 0.014 0.017 -0.019 0.000
C3 -1.452 0.092 -0.362 -1.452 0.092 -0.362 -0.016 -0.001 -0.010 0.000
N4 -1.335 0.804 -1.509 -1.335 0.804 -1.509 -0.022 0.001 -0.014 0.000
O5 -2.444 -0.529 -0.044 -2.444 -0.529 -0.044 0.014 0.003 0.005 0.000
O6 0.233 -1.177 0.814 0.233 -1.177 0.814 0.060 -0.091 -0.022 0.000
C7 1.006 -1.528 -0.323 1.006 -1.528 -0.323 1.429 -1.861 0.647 0.000
C8 1.748 -0.232 -0.622 1.748 -0.232 -0.622 0.087 -0.019 0.014 0.000
O9 0.875 0.781 -0.112 0.875 0.781 -0.112 -0.016 -0.018 0.002 0.000
H10 0.348 0.812 2.485 0.348 0.812 2.485 -0.010 0.001 -0.005 0.000
H11 -1.354 0.302 2.331 -1.354 0.302 2.331 0.004 0.005 -0.004 0.000
H12 -0.827 1.852 1.651 -0.827 1.852 1.651 0.003 0.014 -0.006 0.000
H13 -2.152 0.916 -2.081 -2.152 0.916 -2.081 0.013 -0.003 0.011 0.000
H14 -0.527 1.379 -1.648 -0.527 1.379 -1.648 0.009 0.004 0.001 0.000
H15 1.718 -2.439 -0.029 1.654 -2.355 -0.056 -1.614 2.054 -0.680 0.147
H16 0.355 -1.819 -1.152 0.355 -1.819 -1.152 0.064 -0.075 0.052 0.000
H17 1.914 -0.071 -1.686 1.914 -0.071 -1.686 -0.009 -0.016 0.011 0.000
H18 2.697 -0.175 -0.090 2.697 -0.175 -0.090 -0.014 0.008 -0.006 0.000

Sum of the work: 0.147 eV. Energy above the relaxed shape: 0.162 eV

# [O-]/[O+]=C/Cl

atom x y z x0 y0 z0 Fx Fy Fz work
O1 0.111 1.386 1.572 0.199 1.182 1.414 0.525 -1.982 -1.774 0.365
O2 0.646 0.163 0.627 0.646 0.163 0.627 -1.561 1.006 -0.012 0.000
C3 -0.128 -0.194 -0.301 -0.128 -0.194 -0.301 1.260 0.991 1.974 0.000
Cl4 0.362 -1.451 -1.305 0.362 -1.451 -1.305 -0.106 0.018 -0.063 0.000
H5 -1.080 0.300 -0.435 -1.080 0.300 -0.435 -0.116 -0.034 -0.126 0.000

Sum of the work: 0.365 eV. Energy above the relaxed shape: 0.502 eV

# C#CC[C@H]1CC[C@H](OC)CC1

atom x y z x0 y0 z0 Fx Fy Fz work
C1 0.903 -2.000 -4.006 0.927 -2.033 -3.999 3.238 -4.630 -2.842 0.105
C2 0.333 -1.138 -3.478 0.320 -1.143 -3.457 -2.793 3.855 2.846 0.038
C3 -0.405 -0.097 -2.741 -0.413 -0.084 -2.766 -0.421 -0.480 -1.385 0.016
C4 -0.515 -0.302 -1.272 -0.510 -0.309 -1.254 -0.643 -0.035 1.114 0.009
C5 0.835 -0.355 -0.623 0.866 -0.331 -0.598 0.880 1.372 0.682 0.039
C6 0.739 -0.517 0.895 0.765 -0.524 0.911 0.992 -0.604 0.305 0.017
C7 -0.081 0.541 1.552 -0.101 0.559 1.542 -2.082 0.578 -0.257 0.027
O8 -0.323 0.371 2.936 -0.301 0.357 2.930 1.027 -0.251 0.248 0.012
C9 0.847 0.636 3.715 0.834 0.646 3.710 -0.718 0.963 0.082 0.009
C10 -1.478 0.618 0.903 -1.474 0.587 0.897 0.183 -0.846 0.121 0.013
C11 -1.391 0.800 -0.603 -1.377 0.770 -0.612 -0.194 -0.917 -0.519 0.015
H12 1.475 -2.796 -4.484 1.461 -2.812 -4.484 -0.613 0.790 0.416 -0.002
H13 -1.404 -0.020 -3.185 -1.416 -0.012 -3.190 0.086 0.044 0.040 0.000
H14 0.088 0.830 -2.929 0.079 0.873 -2.953 0.334 0.880 -0.158 0.019
H15 -1.002 -1.253 -1.082 -0.986 -1.281 -1.087 -0.232 -0.313 -0.003 0.003
H16 1.338 0.633 -0.821 1.367 0.620 -0.813 -0.261 -0.749 0.085 0.001
H17 1.486 -1.116 -1.045 1.479 -1.116 -1.041 -0.105 -0.139 -0.093 0.000
H18 1.751 -0.537 1.336 1.762 -0.523 1.352 -0.289 0.033 -0.245 -0.003
H19 0.287 -1.468 1.163 0.310 -1.492 1.136 -0.120 -0.321 -0.114 0.004
H20 0.338 1.513 1.405 0.385 1.536 1.392 0.804 0.865 -0.113 0.030
H21 0.534 0.564 4.757 0.537 0.555 4.751 0.098 -0.048 -0.091 0.001
H22 1.207 1.678 3.535 1.187 1.667 3.529 -0.191 -0.665 0.041 0.005
H23 1.659 -0.053 3.535 1.657 -0.047 3.518 0.163 -0.300 -0.163 0.000
H24 -1.969 -0.339 1.103 -1.973 -0.358 1.128 -0.040 -0.031 0.062 0.001
H25 -2.099 1.374 1.383 -2.066 1.382 1.350 0.229 0.139 -0.044 0.005
H26 -0.939 1.754 -0.817 -0.940 1.750 -0.836 0.067 0.572 -0.273 0.001
H27 -2.406 0.755 -1.057 -2.375 0.763 -1.053 0.600 0.236 0.257 0.011

Sum of the work: 0.377 eV. Energy above the relaxed shape: 0.371 eV